**Computed effects of one substituent (isolated molecules, 298.15 K, ±0.03 eV)**

**Bond dissociation enthalpy**

substituent	molecule	product	bond dissociation enthalpy (eV)
dimethylamino	CN(C)c1cccc(S(=O)(=O)NCC(F)(F)F)c1	CN(C)c1c[c]cc(S(=O)(=O)NCC(F)(F)F)c1 + [H]	4.889
aminomethyl	NCc1cccc(S(=O)(=O)NCC(F)(F)F)c1	NCc1c[c]cc(S(=O)(=O)NCC(F)(F)F)c1 + [H]	4.898
methylthio	CSc1cccc(S(=O)(=O)NCC(F)(F)F)c1	CSc1c[c]cc(S(=O)(=O)NCC(F)(F)F)c1 + [H]	4.902
cyclopropyl	O=S(=O)(NCC(F)(F)F)c1cccc(C2CC2)c1	O=S(=O)(NCC(F)(F)F)c1c[c]cc(C2CC2)c1 + [H]	4.903
amino	Nc1cccc(S(=O)(=O)NCC(F)(F)F)c1	Nc1c[c]cc(S(=O)(=O)NCC(F)(F)F)c1 + [H]	4.903
ethyl	CCc1cccc(S(=O)(=O)NCC(F)(F)F)c1	CCc1c[c]cc(S(=O)(=O)NCC(F)(F)F)c1 + [H]	4.904
methyl	Cc1cccc(S(=O)(=O)NCC(F)(F)F)c1	Cc1c[c]cc(S(=O)(=O)NCC(F)(F)F)c1 + [H]	4.905
isopropyl	CC(C)c1cccc(S(=O)(=O)NCC(F)(F)F)c1	CC(C)c1c[c]cc(S(=O)(=O)NCC(F)(F)F)c1 + [H]	4.905
hydroxymethyl	O=S(=O)(NCC(F)(F)F)c1cccc(CO)c1	O=S(=O)(NCC(F)(F)F)c1c[c]cc(CO)c1 + [H]	4.907
methoxy	COc1cccc(S(=O)(=O)NCC(F)(F)F)c1	COc1c[c]cc(S(=O)(=O)NCC(F)(F)F)c1 + [H]	4.909
H	O=S(=O)(NCC(F)(F)F)c1ccccc1	O=S(=O)(NCC(F)(F)F)c1c[c]ccc1 + [H]	4.913
hydroxy	O=S(=O)(NCC(F)(F)F)c1cccc(O)c1	O=S(=O)(NCC(F)(F)F)c1c[c]cc(O)c1 + [H]	4.913
mercapto	O=S(=O)(NCC(F)(F)F)c1cccc(S)c1	O=S(=O)(NCC(F)(F)F)c1c[c]cc(S)c1 + [H]	4.913
vinyl	C=Cc1cccc(S(=O)(=O)NCC(F)(F)F)c1	C=Cc1c[c]cc(S(=O)(=O)NCC(F)(F)F)c1 + [H]	4.913
acetyl	CC(=O)c1cccc(S(=O)(=O)NCC(F)(F)F)c1	CC(=O)c1c[c]cc(S(=O)(=O)NCC(F)(F)F)c1 + [H]	4.915
bromo	O=S(=O)(NCC(F)(F)F)c1cccc(Br)c1	O=S(=O)(NCC(F)(F)F)c1c[c]cc(Br)c1 + [H]	4.917
chloro	O=S(=O)(NCC(F)(F)F)c1cccc(Cl)c1	O=S(=O)(NCC(F)(F)F)c1c[c]cc(Cl)c1 + [H]	4.921
ethynyl	C#Cc1cccc(S(=O)(=O)NCC(F)(F)F)c1	C#Cc1c[c]cc(S(=O)(=O)NCC(F)(F)F)c1 + [H]	4.921
carbamoyl	NC(=O)c1cccc(S(=O)(=O)NCC(F)(F)F)c1	NC(=O)c1c[c]cc(S(=O)(=O)NCC(F)(F)F)c1 + [H]	4.922
formyl	O=Cc1cccc(S(=O)(=O)NCC(F)(F)F)c1	O=Cc1c[c]cc(S(=O)(=O)NCC(F)(F)F)c1 + [H]	4.922
fluoro	O=S(=O)(NCC(F)(F)F)c1cccc(F)c1	O=S(=O)(NCC(F)(F)F)c1c[c]cc(F)c1 + [H]	4.926
carboxy	O=C(O)c1cccc(S(=O)(=O)NCC(F)(F)F)c1	O=C(O)c1c[c]cc(S(=O)(=O)NCC(F)(F)F)c1 + [H]	4.931
cyano	N#Cc1cccc(S(=O)(=O)NCC(F)(F)F)c1	N#Cc1c[c]cc(S(=O)(=O)NCC(F)(F)F)c1 + [H]	4.942
nitro	O=[N+]([O-])c1cccc(S(=O)(=O)NCC(F)(F)F)c1	O=[N+]([O-])c1c[c]cc(S(=O)(=O)NCC(F)(F)F)c1 + [H]	4.946

substituent	molecule	product	bond dissociation enthalpy (eV)
H	FC(F)C1=CCC1	FC(F)C1=[C]CC1 + [H]	4.861
methoxymethyl	COCC1C=C(C(F)F)C1	COCC1[C]=C(C(F)F)C1 + [H]	4.865
4-chlorophenyl	FC(F)C1=CC(c2ccc(Cl)cc2)C1	FC(F)C1=[C]C(c2ccc(Cl)cc2)C1 + [H]	4.865
cyanomethyl	N#CCC1C=C(C(F)F)C1	N#CCC1[C]=C(C(F)F)C1 + [H]	4.893
mercapto	FC(F)C1=CC(S)C1	FC(F)C1=[C]C(S)C1 + [H]	4.909
trifluoromethoxy	FC(F)C1=CC(OC(F)(F)F)C1	FC(F)C1=[C]C(OC(F)(F)F)C1 + [H]	4.957
methylsulfonyl	CS(=O)(=O)C1C=C(C(F)F)C1	CS(=O)(=O)C1[C]=C(C(F)F)C1 + [H]	4.967

**Proton affinity**

substituent	molecule	product	proton affinity (eV)
nitro	CSCNc1cccc([N+](=O)[O-])c1	CSC[NH2+]c1cccc([N+](=O)[O-])c1	8.918
cyano	CSCNc1cccc(C#N)c1	CSC[NH2+]c1cccc(C#N)c1	8.935
trifluoromethyl	CSCNc1cccc(C(F)(F)F)c1	CSC[NH2+]c1cccc(C(F)(F)F)c1	9.077
formyl	CSCNc1cccc(C=O)c1	CSC[NH2+]c1cccc(C=O)c1	9.152
methylsulfonyl	CSCNc1cccc(S(C)(=O)=O)c1	CSC[NH2+]c1cccc(S(C)(=O)=O)c1	9.174
fluoro	CSCNc1cccc(F)c1	CSC[NH2+]c1cccc(F)c1	9.284
carbamoyl	CSCNc1cccc(C(N)=O)c1	CSC[NH2+]c1cccc(C(N)=O)c1	9.284
bromo	CSCNc1cccc(Br)c1	CSC[NH2+]c1cccc(Br)c1	9.302
chloro	CSCNc1cccc(Cl)c1	CSC[NH2+]c1cccc(Cl)c1	9.310
carboxy	CSCNc1cccc(C(=O)O)c1	CSC[NH2+]c1cccc(C(=O)O)c1	9.339
hydroxy	CSCNc1cccc(O)c1	CSC[NH2+]c1cccc(O)c1	9.374
acetyl	CSCNc1cccc(C(C)=O)c1	CSC[NH2+]c1cccc(C(C)=O)c1	9.381
vinyl	C=Cc1cccc(NCSC)c1	C=Cc1cccc([NH2+]CSC)c1	9.386
ethynyl	C#Cc1cccc(NCSC)c1	C#Cc1cccc([NH2+]CSC)c1	9.400
methyl	CSCNc1cccc(C)c1	CSC[NH2+]c1cccc(C)c1	9.426
methoxycarbonyl	COC(=O)c1cccc(NCSC)c1	COC(=O)c1cccc([NH2+]CSC)c1	9.428
phenyl	CSCNc1cccc(-c2ccccc2)c1	CSC[NH2+]c1cccc(-c2ccccc2)c1	9.429
mercapto	CSCNc1cccc(S)c1	CSC[NH2+]c1cccc(S)c1	9.441
H	CSCNc1ccccc1	CSC[NH2+]c1ccccc1	9.466
isopropyl	CSCNc1cccc(C(C)C)c1	CSC[NH2+]c1cccc(C(C)C)c1	9.468
acetoxy	CSCNc1cccc(OC(C)=O)c1	CSC[NH2+]c1cccc(OC(C)=O)c1	9.506
acetamido	CSCNc1cccc(NC(C)=O)c1	CSC[NH2+]c1cccc(NC(C)=O)c1	9.528
methylthio	CSCNc1cccc(SC)c1	CSC[NH2+]c1cccc(SC)c1	9.534
ethyl	CCc1cccc(NCSC)c1	CCc1cccc([NH2+]CSC)c1	9.577
methoxy	COc1cccc(NCSC)c1	COc1cccc([NH2+]CSC)c1	9.578
benzyl	CSCNc1cccc(Cc2ccccc2)c1	CSC[NH2+]c1cccc(Cc2ccccc2)c1	9.591
hydroxymethyl	CSCNc1cccc(CO)c1	CSC[NH2+]c1cccc(CO)c1	9.594
tert-butyl	CSCNc1cccc(C(C)(C)C)c1	CSC[NH2+]c1cccc(C(C)(C)C)c1	9.598
cyclopropyl	CSCNc1cccc(C2CC2)c1	CSC[NH2+]c1cccc(C2CC2)c1	9.608
amino	CSCNc1cccc(N)c1	CSC[NH2+]c1cccc(N)c1	9.609
aminomethyl	CSCNc1cccc(CN)c1	CSC[NH2+]c1cccc(CN)c1	9.642
dimethylamino	CSCNc1cccc(N(C)C)c1	CSC[NH2+]c1cccc(N(C)C)c1	9.735